Computed bond dissociation enthalpy by substituent (isolated molecules, 298.15 K, from a machine-learned potential, ±0.5 kcal/mol)

| substituent | molecule | product | bond dissociation enthalpy (kcal/mol) |
| --- | --- | --- | --- |
| acetamido | CC(=O)NCC(=O)OCC=O | CC(=O)NC[C]=O + [O]CC=O | 101.4 |
| methoxycarbonyl | COC(=O)CC(=O)OCC=O | COC(=O)C[C]=O + [O]CC=O | 100.4 |
| ethyl | CCCC(=O)OCC=O | CCC[C]=O + [O]CC=O | 100.2 |
| tert-butyl | CC(C)(C)CC(=O)OCC=O | CC(C)(C)C[C]=O + [O]CC=O | 100.1 |
| methyl | CCC(=O)OCC=O | CC[C]=O + [O]CC=O | 100.1 |
| azidocarbonyl | [N-]=[N+]=NC(=O)CC(=O)OCC=O | [N-]=[N+]=NC(=O)C[C]=O + [O]CC=O | 100.2 |
| phenyl | O=CCOC(=O)Cc1ccccc1 | [O]CC=O + O=[C]Cc1ccccc1 | 100.0 |
| aminomethyl | NCCC(=O)OCC=O | NCC[C]=O + [O]CC=O | 100.7 |
| benzyl | O=CCOC(=O)CCc1ccccc1 | [O]CC=O + O=[C]CCc1ccccc1 | 100.4 |
| acetyl | CC(=O)CC(=O)OCC=O | CC(=O)C[C]=O + [O]CC=O | 100.6 |
| amino | NCC(=O)OCC=O | NC[C]=O + [O]CC=O | 99.6 |
| trifluoromethyl | O=CCOC(=O)CC(F)(F)F | [O]CC=O + O=[C]CC(F)(F)F | 99.7 |
| nitro | O=CCOC(=O)C[N+](=O)[O-] | [O]CC=O + O=[C]C[N+](=O)[O-] | 99.9 |
| cyclopropyl | O=CCOC(=O)CC1CC1 | [O]CC=O + O=[C]CC1CC1 | 100.1 |
| methylsulfonyl | CS(=O)(=O)CC(=O)OCC=O | CS(=O)(=O)C[C]=O + [O]CC=O | 101.7 |
| methoxy | COCC(=O)OCC=O | COC[C]=O + [O]CC=O | 99.2 |
| carboxy | O=CCOC(=O)CC(=O)O | [O]CC=O + O=[C]CC(=O)O | 100.6 |
| chloro | O=CCOC(=O)CCl | [O]CC=O + O=[C]CCl | 97.9 |
| acetoxy | CC(=O)OCC(=O)OCC=O | CC(=O)OC[C]=O + [O]CC=O | 100.3 |
| carbamoyl | NC(=O)CC(=O)OCC=O | NC(=O)C[C]=O + [O]CC=O | 101.7 |

| substituent | molecule | product | bond dissociation enthalpy (kcal/mol) |
| --- | --- | --- | --- |
| 2-oxopropyl | CC(=O)CCC(=C=O)C1CCC1 | [CH2]CC(C)=O + O=C=[C]C1CCC1 | 88.8 |
| fluoromethyl | O=C=C(CCF)C1CCC1 | O=C=[C]C1CCC1 + [CH2]CF | 89.2 |
| methylsulfinyl | CS(=O)CC(=C=O)C1CCC1 | [CH2]S(C)=O + O=C=[C]C1CCC1 | 89.7 |
| methoxy | COCC(=C=O)C1CCC1 | [CH2]OC + O=C=[C]C1CCC1 | 86.9 |
| H | CC(=C=O)C1CCC1 | [CH3] + O=C=[C]C1CCC1 | 89.0 |
| nitro | O=C=C(C[N+](=O)[O-])C1CCC1 | O=C=[C]C1CCC1 + [CH2][N+](=O)[O-] | 89.4 |
| 4-(trifluoromethyl)phenyl | O=C=C(Cc1ccc(C(F)(F)F)cc1)C1CCC1 | O=C=[C]C1CCC1 + [CH2]c1ccc(C(F)(F)F)cc1 | 77.5 |

| substituent | molecule | product | bond dissociation enthalpy (kcal/mol) |
| --- | --- | --- | --- |
| propargyl | C#CCCC(OC)(OC)c1ccccc1 | C#CCC[C](OC)c1ccccc1 + C[O] | 80.8 |
| methylthio | COC(CSC)(OC)c1ccccc1 | C[O] + CO[C](CSC)c1ccccc1 | 78.6 |
| fluoromethyl | COC(CCF)(OC)c1ccccc1 | C[O] + CO[C](CCF)c1ccccc1 | 80.2 |
| isopropenyl | C=C(C)CC(OC)(OC)c1ccccc1 | C=C(C)C[C](OC)c1ccccc1 + C[O] | 78.9 |
| phenyl | COC(Cc1ccccc1)(OC)c1ccccc1 | C[O] + CO[C](Cc1ccccc1)c1ccccc1 | 79.9 |
| H | COC(C)(OC)c1ccccc1 | C[O] + CO[C](C)c1ccccc1 | 80.3 |